**Computed conformers (gas phase, atoms numbered as in the SMILES, hydrogens last, machine-learned potential, ±0.4 kJ/mol)**

**C[C@@]1(C(N)=O)C[C@@H]2CCONC[C@H]2N1**

conformer: shape, ΔE (kJ/mol)
1: C1-C2-C3-N4 -104°; C2-C3-N4-H18 178°, 0.00
2: C1-C2-C3-N4 -97°; C2-C3-N4-H18 -7°, 0.14
3: C1-C2-C3-N4 67°; C2-C3-N4-H18 11°; hydrogen bond N14-H···O5 2.15 Å, 6.88

**C[C@@]1(C(N)=O)C[C@H]2CCONC[C@@H]2N1**

1: C1-C2-C3-N4 -115°; C2-C3-N4-H18 -180°, 0.00
2: C1-C2-C3-N4 -106°; C2-C3-N4-H18 -1°, 4.02
3: C1-C2-C3-N4 -109°; C2-C3-N4-H18 177°, 23.21

**C[C@@]1(C(N)=O)C[C@H]2CCONC[C@H]2N1**

1: C1-C2-C3-N4 -110°; C2-C3-N4-H18 1°, 0.00
2: C1-C2-C3-N4 78°; C2-C3-N4-H18 -170°, 15.01
3: C1-C2-C3-N4 68°; C2-C3-N4-H18 3°; hydrogen bond N14-H···O5 2.18 Å, 17.43
4: C1-C2-C3-N4 -117°; C2-C3-N4-H18 -17°, 21.42